**Electron affinities of radicals, computed (isolated molecules, 298.15 K, ±2 kJ/mol)**

radical	anion	electron affinity (kJ/mol)
[CH2]C(=O)NCOCCc1ccccc1	[CH2-]C(=O)NCOCCc1ccccc1	176.2
CC(=O)[N]COCCc1ccccc1	CC(=O)[N-]COCCc1ccccc1	294.1
[CH2]C(=O)NCOCF	[CH2-]C(=O)NCOCF	181.0
CC(=O)[N]COCF	CC(=O)[N-]COCF	299.8